Isomers, computed (isolated molecules, 298.15 K):

C15H23N3 (±0.3 kcal/mol):

isomer: relative enthalpy (kcal/mol)
- c1cnnc(CC[C@@H]2CCN[C@@H]3CCC[C@@H]3C2)c1: 0.0
- c1cnnc(CC[C@@H]2CCN[C@H]3CCC[C@H]3C2)c1: 0.7
- c1cnnc(CC[C@@H]2CCN[C@@H]3CCC[C@H]3C2)c1: 1.5
- c1cnnc(CC[C@@H]2CCN[C@H]3CCC[C@@H]3C2)c1: 1.9

C14H11N (±0.7 kcal/mol):

- C#Cc1ccnc(Cc2ccccc2)c1: 0.0
- C#Cc1ncccc1Cc1ccccc1: 1.8

C14H19FN2O2S (±0.3 kcal/mol):

- C[C@@H]1CCN(/C=N/c2ccccc2)[C@@](F)(S(C)(=O)=O)C1: 0.0
- C[C@@H]1CCN(/C=N/c2ccccc2)[C@](F)(S(C)(=O)=O)C1: 2.4
- C[C@@H]1CCN(/C=N\c2ccccc2)[C@@](F)(S(C)(=O)=O)C1: 6.3
- C[C@@H]1CCN(/C=N\c2ccccc2)[C@](F)(S(C)(=O)=O)C1: 9.1

C8H9NS2 (±0.2 kcal/mol):

- c1nc2c(s1)[C@@H]1CC[C@@H]1SC2: 0.0
- c1nc2c(s1)[C@@H]1CC[C@H]1SC2: 10.1

C13H15F3O2 (±0.8 kcal/mol):

- CC[C@@H](O)CC(=O)Cc1ccc(C(F)(F)F)cc1: 0.0
- C=C(C)[C@@H](O)[C@H](O)Cc1ccc(C(F)(F)F)cc1: 13.5
- C=CC(Cc1ccc(C(F)(F)F)cc1)(OC)OC: 32.7

C14H18O (±0.2 kcal/mol):

- COC/C=C/[C@@H]1C[C@@H]1c1ccc(C)cc1: 0.0
- COC/C=C/[C@@H]1C[C@H]1c1ccc(C)cc1: 0.5
- COC/C=C\[C@@H]1C[C@H]1c1ccc(C)cc1: 1.3
- COC/C=C\[C@@H]1C[C@@H]1c1ccc(C)cc1: 1.8